Calculated geometry (gas phase, Å, at the energy minimum):

**O=[N+]([O-])CC=C=CCCl, C5H6ClNO2**

15
O=[N+]([O-])CC=C=CCCl C5H6ClNO2
H 2.126 2.873 0.354
H -0.538 -1.532 -1.120
H -2.269 -1.598 -0.675
C -0.309 0.863 -0.134
C 0.553 1.746 -0.566
C -1.260 -1.386 -0.326
H 2.091 1.154 0.805
O -0.123 -3.269 0.451
O -1.648 -2.398 1.727
C -1.166 -0.027 0.294
H 0.281 2.422 -1.367
Cl 3.154 1.533 -1.262
C 1.929 1.865 0.002
H -1.839 0.197 1.111
N -0.981 -2.442 0.706

Rotational constants (GHz): 2.781, 0.499, 0.452

**O=[N+]([O-])CC=C=CF, C4H4FNO2**

12
O=[N+]([O-])CC=C=CF C4H4FNO2
F -2.643 2.117 -1.064
O 1.556 -2.248 0.631
C -1.095 0.435 -0.699
C 0.606 -0.156 0.966
H -1.305 1.551 -2.482
H -0.898 -1.497 0.056
H 0.354 -0.369 2.003
C -1.623 1.343 -1.473
O 2.857 -0.516 0.487
H 0.955 0.864 0.856
C -0.538 -0.476 0.055
N 1.775 -1.048 0.663

Rotational constants (GHz): 6.796, 0.766, 0.733

**O=[N+]([O-])CC=C=CS, C4H5NO2S**

13
O=[N+]([O-])CC=C=CS C4H5NO2S
H -0.425 -1.575 -0.543
N -2.179 -0.474 -0.269
C 2.266 0.365 0.603
H 3.196 0.171 0.084
O -2.876 0.439 -0.682
H 1.165 0.741 2.612
O -2.459 -1.223 0.652
C -0.856 -0.668 -0.950
C 1.141 0.449 -0.054
H -0.348 1.481 -1.086
H -1.093 -0.779 -2.006
S 2.461 0.543 2.344
C 0.007 0.532 -0.703

Rotational constants (GHz): 3.872, 0.675, 0.621

**O=[N+]([O-])c1ccc(CC=C=CB(O)O)cc1, C10H10BNO4**

26
O=[N+]([O-])c1ccc(CC=C=CB(O)O)cc1 C10H10BNO4
C -0.760 0.438 -2.317
C 1.365 -0.454 -1.554
C 0.689 -1.242 -0.633
C -1.413 -2.003 0.514
H -2.494 -0.319 -1.318
H 2.440 -0.471 -1.639
C -0.702 -1.203 -0.539
C -1.415 -0.358 -1.388
O 2.545 1.136 -3.398
B 0.810 1.421 2.549
C 0.623 0.375 -2.380
H 2.206 2.714 2.887
H -1.331 2.053 1.947
H -0.883 -2.941 0.691
H -2.415 -2.269 0.171
O 0.651 1.942 -4.069
C -0.681 1.205 2.134
H 1.206 -0.468 2.732
H 1.251 -1.894 0.022
H -1.972 -1.781 2.662
O 1.281 2.691 2.634
C -1.527 -1.254 1.826
N 1.326 1.215 -3.357
O 1.649 0.379 2.819
H -1.295 1.097 -2.982
C -1.154 -0.008 1.986

Rotational constants (GHz): 0.703, 0.343, 0.273

**OB(O)C=C=CCc1ccco1, C8H9BO3**

21
OB(O)C=C=CCc1ccco1 C8H9BO3
H -1.020 -0.173 1.579
C 0.821 1.419 0.702
C 1.853 0.644 0.920
O -2.622 2.547 1.351
C -0.287 2.100 0.536
C 0.982 -1.066 -0.681
H 1.397 -0.956 -2.805
H -2.003 -2.151 -0.417
O -1.758 0.408 1.788
H 2.971 -0.397 -0.599
B -1.600 1.653 1.259
H -1.170 -1.914 -3.008
H -3.382 2.165 1.796
C -0.620 -1.692 -2.111
H -0.279 2.974 -0.106
C 0.720 -1.193 -2.004
C -1.072 -1.827 -0.844
H 2.492 -1.380 0.770
O -0.109 -1.453 0.048
C 2.153 -0.590 0.096
H 2.531 0.883 1.730

Rotational constants (GHz): 1.418, 0.689, 0.546